## Computed effects of one substituent (gas phase, 298.15 K, ±0.5 kcal/mol)

### Bond dissociation enthalpy

| substituent | molecule | product | bond dissociation enthalpy (kcal/mol) |
| --- | --- | --- | --- |
| hydroxy | OCCCCOO | OCC[CH]COO + [H] | 97.3 |
| acetoxy | CC(=O)OCCCCOO | CC(=O)OCC[CH]COO + [H] | 98.9 |
| methylthio | CSCCCCOO | CSCC[CH]COO + [H] | 99.0 |
| benzyl | OOCCCCCc1ccccc1 | OOC[CH]CCCc1ccccc1 + [H] | 99.0 |
| trifluoromethyl | OOCCCCC(F)(F)F | OOC[CH]CCC(F)(F)F + [H] | 99.1 |
| H | CCCCOO | CC[CH]COO + [H] | 99.6 |
| vinyl | C=CCCCCOO | C=CCC[CH]COO + [H] | 99.6 |
| cyano | N#CCCCCOO | N#CCC[CH]COO + [H] | 99.9 |

### Deprotonation enthalpy

| substituent | molecule | product | deprotonation enthalpy (kcal/mol) |
| --- | --- | --- | --- |
| cyano | N#CCC(=O)C(O)[N+](=O)[O-] | N#CCC(=O)[C-](O)[N+](=O)[O-] | 318.0 |
| formyl | O=CCC(=O)C(O)[N+](=O)[O-] | O=CCC(=O)[C-](O)[N+](=O)[O-] | 324.1 |
| propynyl | CC#CCC(=O)C(O)[N+](=O)[O-] | CC#CCC(=O)[C-](O)[N+](=O)[O-] | 329.6 |
| phenyl | O=C(Cc1ccccc1)C(O)[N+](=O)[O-] | O=C(Cc1ccccc1)[C-](O)[N+](=O)[O-] | 329.7 |
| H | CC(=O)C(O)[N+](=O)[O-] | CC(=O)[C-](O)[N+](=O)[O-] | 331.5 |
| cyclopropyl | O=C(CC1CC1)C(O)[N+](=O)[O-] | O=C(CC1CC1)[C-](O)[N+](=O)[O-] | 331.8 |

### Proton affinity

| substituent | molecule | product | proton affinity (kcal/mol) |
| --- | --- | --- | --- |
| cyano | N#CC(O)C(=O)OCC(F)(F)F | N#CC(O)C(=[OH+])OCC(F)(F)F | 178.9 |
| fluoro | O=C(OCC(F)(F)F)C(O)F | OC(F)C(=[OH+])OCC(F)(F)F | 182.3 |
| trifluoromethyl | O=C(OCC(F)(F)F)C(O)C(F)(F)F | OC(C(=[OH+])OCC(F)(F)F)C(F)(F)F | 183.5 |
| chloro | O=C(OCC(F)(F)F)C(O)Cl | OC(Cl)C(=[OH+])OCC(F)(F)F | 184.2 |
| bromo | O=C(OCC(F)(F)F)C(O)Br | OC(Br)C(=[OH+])OCC(F)(F)F | 185.3 |
| hydroxy | O=C(OCC(F)(F)F)C(O)O | OC(O)C(=[OH+])OCC(F)(F)F | 188.3 |
| formyl | O=CC(O)C(=O)OCC(F)(F)F | O=CC(O)C(=[OH+])OCC(F)(F)F | 189.7 |
| mercapto | O=C(OCC(F)(F)F)C(O)S | OC(S)C(=[OH+])OCC(F)(F)F | 189.8 |
| methylsulfonyl | CS(=O)(=O)C(O)C(=O)OCC(F)(F)F | CS(=O)(=O)C(O)C(=[OH+])OCC(F)(F)F | 189.9 |
| H | O=C(CO)OCC(F)(F)F | OCC(=[OH+])OCC(F)(F)F | 190.6 |
| methoxy | COC(O)C(=O)OCC(F)(F)F | COC(O)C(=[OH+])OCC(F)(F)F | 191.0 |
| methylthio | CSC(O)C(=O)OCC(F)(F)F | CSC(O)C(=[OH+])OCC(F)(F)F | 192.4 |
| methyl | CC(O)C(=O)OCC(F)(F)F | CC(O)C(=[OH+])OCC(F)(F)F | 193.9 |
| vinyl | C=CC(O)C(=O)OCC(F)(F)F | C=CC(O)C(=[OH+])OCC(F)(F)F | 193.9 |
| hydroxymethyl | O=C(OCC(F)(F)F)C(O)CO | OCC(O)C(=[OH+])OCC(F)(F)F | 194.4 |
| ethyl | CCC(O)C(=O)OCC(F)(F)F | CCC(O)C(=[OH+])OCC(F)(F)F | 194.9 |
| isopropyl | CC(C)C(O)C(=O)OCC(F)(F)F | CC(C)C(O)C(=[OH+])OCC(F)(F)F | 195.5 |
| acetyl | CC(=O)C(O)C(=O)OCC(F)(F)F | CC(=O)C(O)C(=[OH+])OCC(F)(F)F | 195.6 |
| methoxycarbonyl | COC(=O)C(O)C(=O)OCC(F)(F)F | COC(=O)C(O)C(=[OH+])OCC(F)(F)F | 196.0 |
| tert-butyl | CC(C)(C)C(O)C(=O)OCC(F)(F)F | CC(C)(C)C(O)C(=[OH+])OCC(F)(F)F | 197.3 |